## Calculated isomers (isolated molecules, 298.15 K)

### C4H9NO3S (±0.19 kcal/mol)

isomer: relative enthalpy (kcal/mol)
CS(=O)(=O)CO/C=C\N: 0.0
CS(=O)(=O)CO/C=C/N: 3.4

### C14H21N7S (±0.3 kcal/mol)

Cn1nnc2c1[C@H](CCCc1nccnn1)CS[C@H](N)CC2: 0.2
Cn1nnc2c1[C@H](CCCc1nccnn1)CS[C@@H](N)CC2: 0.0

### C8H11ClO2 (±0.5 kcal/mol)

COC(=O)[C@H]1C[C@H]1/C=C/CCl: 14.2
CC(=O)O/C(=C\CCl)C1CC1: 14.1
O=C1OC[C@H](Cl)[C@H]1C1CCC1: 0.0
COC(=O)/C=C(\CCl)C1CC1: 16.3
CC(=O)O/C=C/[C@H]1C[C@@H]1CCl: 13.6

### C9H16BClFN3O3 (±0.3 kcal/mol)

CC(=O)N1[C@H](B(O)O)N[C@H]2[C@@H]1C[C@H](Cl)C[C@]2(N)F: 0.0
CC(=O)N1[C@H](B(O)O)N[C@H]2[C@H]1C[C@@H](Cl)C[C@]2(N)F: 6.5
CC(=O)N1[C@H](B(O)O)N[C@H]2[C@@H]1C[C@H](Cl)C[C@@]2(N)F: 3.4
CC(=O)N1[C@H](B(O)O)N[C@H]2[C@H]1C[C@@H](Cl)C[C@@]2(N)F: 4.6

### C6H6BrF2NOS (±0.2 kcal/mol)

C#CC(F)(F)[C@H](Br)O[C@@]1(N)CS1: 0.4
C#CC(F)(F)[C@H](Br)O[C@]1(N)CS1: 0.0

### C6H6F2O (±0.4 kcal/mol)

C#CCC(=O)CC(F)F: 1.5
CC(=O)C#CCC(F)F: 0.0

### C11H16O2 (±0.2 kcal/mol)

C#CC/C=C\CO[C@H](C=C)COC: 2.3
C#CC/C=C/CO[C@H](C=C)COC: 0.0

### C13H21F3O5 (±0.3 kcal/mol)

CCCO[C@H]1C[C@](OC(F)(F)F)(C(C)=O)C[C@H](OC)[C@@H]1O: 1.5
CCCO[C@H]1C[C@](OC(F)(F)F)(C(C)=O)C[C@@H](OC)[C@H]1O: 1.9
CCCO[C@H]1C[C@](OC(F)(F)F)(C(C)=O)C[C@H](OC)[C@H]1O: 0.0
CCCO[C@H]1C[C@@](OC(F)(F)F)(C(C)=O)C[C@H](OC)[C@@H]1O: 0.8